Conformers (computed, isolated molecules, atoms numbered as in the SMILES, hydrogens last, machine-learned potential, ±0.4 kJ/mol)

**OCC/C=C\[C@@H]1C[C@@H]1OC(F)(F)F**

conformer  shape                                                                                          relative energy (kJ/mol)
1          H14-O1-C2-C3 -62°; O1-C2-C3-C4 64°; C2-C3-C4-C5 -93°; C4-C5-C6-C7 -146°; C7-C8-O9-C10 -166°    0.00
2          H14-O1-C2-C3 56°; O1-C2-C3-C4 -63°; C2-C3-C4-C5 96°; C4-C5-C6-C7 -146°; C7-C8-O9-C10 85°       3.56
3          H14-O1-C2-C3 70°; O1-C2-C3-C4 -58°; C2-C3-C4-C5 -77°; C4-C5-C6-C7 -157°; C7-C8-O9-C10 -165°    8.35
4          H14-O1-C2-C3 173°; O1-C2-C3-C4 -64°; C2-C3-C4-C5 -119°; C4-C5-C6-C7 -160°; C7-C8-O9-C10 -167°  11.58
5          H14-O1-C2-C3 54°; O1-C2-C3-C4 -62°; C2-C3-C4-C5 113°; C4-C5-C6-C7 -85°; C7-C8-O9-C10 -171°     12.18

**C1CC[C@@H]2COCC[C@@H]2COC1**

conformer  shape                                 relative energy (kJ/mol)
1          C3 on C4 axial; C10 on C9 equatorial  0.00
2          differs in other angles               23.93
3          differs in other angles               27.60
4          differs in other angles               31.49